Geometry, calculated (gas phase, Å, at the energy minimum):

20
C7H9BrO2S
H -0.265 1.651 -0.998
H 3.320 -0.636 -1.314
O -0.630 -0.308 -0.461
H 1.648 -1.250 -1.209
C 1.226 -0.006 1.044
H -1.836 1.354 -0.227
H 2.863 -1.749 -0.001
H -2.088 1.673 -2.701
S 1.566 -0.024 2.737
O 2.215 0.216 0.152
C -1.733 0.729 -2.290
C 2.523 -0.936 -0.642
C -0.084 -0.309 3.122
H -0.408 -0.383 4.144
Br -2.689 -0.700 1.987
H -1.004 0.304 -2.978
C -0.099 -0.231 0.788
C -1.108 0.960 -0.940
C -0.841 -0.400 1.996
H -2.575 0.045 -2.208
SMILES: CCOc1c(Br)csc1OC

34
C13H15N5O
C 0.324 -1.041 1.072
C 3.933 1.634 -1.798
H -2.691 -0.159 1.341
H -1.574 -2.973 1.162
H -0.548 -0.797 3.033
C 1.584 1.548 -0.645
C 0.438 3.289 0.077
H 1.170 -0.401 1.312
C -2.129 -0.912 0.794
C 2.254 2.769 -0.877
N 2.061 0.364 -0.974
C -0.815 -0.648 -1.259
N 0.391 1.897 -0.016
C -2.856 -1.368 -0.474
H 3.711 -0.506 -1.856
H 0.177 -2.387 2.793
H -2.481 -2.249 2.489
H 0.714 -1.859 0.462
H -3.458 -0.553 -0.881
C -1.722 -2.051 1.734
N 3.440 2.830 -1.459
C 3.263 0.432 -1.563
C -0.786 -0.314 0.269
H -3.511 -2.221 -0.306
C -0.737 1.177 0.489
H 4.902 1.624 -2.277
H 0.157 -0.955 -1.628
H -0.385 3.810 0.533
O -1.593 1.824 1.039
C -0.387 -1.594 2.303
H -1.135 0.233 -1.824
H -1.402 -2.586 -1.203
N -1.814 -1.693 -1.448
N 1.505 3.838 -0.415
SMILES: O=C(n1cnc2nccnc21)[C@@]12CCC[C@@H]1CNC2